Bond dissociation enthalpies, calculated (isolated molecules, 298.15 K, ±0.5 kcal/mol)

C=COC(=O)Cc1ccc(OC)cc1:

bond: radicals formed, bond dissociation enthalpy (kcal/mol)
C-O: [CH]=C + COc1ccc(CC([O])=O)cc1, 100.2
C-O: C=C[O] + COc1ccc(C[C]=O)cc1, 76.0
C-C: C=CO[C]=O + [CH2]c1ccc(OC)cc1, 80.5
C-C: [CH2]C(=O)OC=C + COc1cc[c]cc1, 99.0
C-O: C=COC(=O)Cc1cc[c]cc1 + C[O], 102.0
C-O: C=COC(=O)Cc1ccc([O])cc1 + [CH3], 64.8
C-H: [CH]=COC(=O)Cc1ccc(OC)cc1 + [H], 114.1
C-H: C=[C]OC(=O)Cc1ccc(OC)cc1 + [H], 112.9
C-H: C=COC(=O)[CH]c1ccc(OC)cc1 + [H], 82.0
C-H: C=COC(=O)Cc1[c]cc(OC)cc1 + [H], 112.9
C-H: C=COC(=O)Cc1c[c]c(OC)cc1 + [H], 112.7
C-H: [CH2]Oc1ccc(CC(=O)OC=C)cc1 + [H], 97.7

C=COC(=O)Cc1ccc([N+](=O)[O-])cc1:

C-O: [CH]=C + [O]C(=O)Cc1ccc([N+](=O)[O-])cc1, 101.1
C-O: C=C[O] + O=[C]Cc1ccc([N+](=O)[O-])cc1, 76.1
C-C: C=CO[C]=O + [CH2]c1ccc([N+](=O)[O-])cc1, 79.5
C-C: [CH2]C(=O)OC=C + O=[N+]([O-])c1cc[c]cc1, 98.4
C-H: [CH]=COC(=O)Cc1ccc([N+](=O)[O-])cc1 + [H], 114.2
C-H: C=[C]OC(=O)Cc1ccc([N+](=O)[O-])cc1 + [H], 113.2
C-H: C=COC(=O)[CH]c1ccc([N+](=O)[O-])cc1 + [H], 84.1
C-H: C=COC(=O)Cc1[c]cc([N+](=O)[O-])cc1 + [H], 113.8
C-H: C=COC(=O)Cc1c[c]c([N+](=O)[O-])cc1 + [H], 115.6
C-N: C=COC(=O)Cc1cc[c]cc1 + O=[N+][O-], 73.6

C=COC(=O)Cc1ccccc1:

C-O: [CH]=C + [O]C(=O)Cc1ccccc1, 100.4
C-O: C=C[O] + O=[C]Cc1ccccc1, 76.0
C-C: C=CO[C]=O + [CH2]c1ccccc1, 80.7
C-C: [CH2]C(=O)OC=C + [c]1ccccc1, 97.9
C-H: [CH]=COC(=O)Cc1ccccc1 + [H], 114.1
C-H: C=[C]OC(=O)Cc1ccccc1 + [H], 112.9
C-H: C=COC(=O)[CH]c1ccccc1 + [H], 83.7
C-H: C=COC(=O)Cc1[c]cccc1 + [H], 113.0
C-H: C=COC(=O)Cc1c[c]ccc1 + [H], 112.7
C-H: C=COC(=O)Cc1cc[c]cc1 + [H], 113.0

C=COC(=O)Cc1ccco1:

C-O: [CH]=C + [O]C(=O)Cc1ccco1, 100.4
C-O: C=C[O] + O=[C]Cc1ccco1, 76.3
C-C: C=CO[C]=O + [CH2]c1ccco1, 76.7
C-C: [CH2]C(=O)OC=C + [c]1ccco1, 106.3
C-H: [CH]=COC(=O)Cc1ccco1 + [H], 114.1
C-H: C=[C]OC(=O)Cc1ccco1 + [H], 113.0
C-H: C=COC(=O)[CH]c1ccco1 + [H], 78.4
C-H: C=COC(=O)Cc1[c]cco1 + [H], 120.0
C-H: C=COC(=O)Cc1c[c]co1 + [H], 120.0
C-H: C=COC(=O)Cc1cc[c]o1 + [H], 120.0

C=COC(=O)Cc1ccncc1:

C-O: [CH]=C + [O]C(=O)Cc1ccncc1, 100.8
C-O: C=C[O] + O=[C]Cc1ccncc1, 76.0
C-C: C=CO[C]=O + [CH2]c1ccncc1, 81.0
C-C: [CH2]C(=O)OC=C + [c]1ccncc1, 97.2
C-H: [CH]=COC(=O)Cc1ccncc1 + [H], 114.1
C-H: C=[C]OC(=O)Cc1ccncc1 + [H], 113.1
C-H: C=COC(=O)[CH]c1ccncc1 + [H], 85.3
C-H: C=COC(=O)Cc1[c]cncc1 + [H], 113.6
C-H: C=COC(=O)Cc1c[c]ncc1 + [H], 107.4

C#CCC(=O)OCC:

C-C: [C]#C + [CH2]C(=O)OCC, 118.6
C-C: C#C[CH2] + CCO[C]=O, 79.5
C-O: C#CC[C]=O + CC[O], 100.1
C-O: C#CCC([O])=O + [CH2]C, 89.9
C-C: C#CCC(=O)O[CH2] + [CH3], 90.6
C-H: [C]#CCC(=O)OCC + [H], 133.7
C-H: C#C[CH]C(=O)OCC + [H], 85.7
C-H: C#CCC(=O)O[CH]C + [H], 98.0
C-H: C#CCC(=O)OC[CH2] + [H], 102.8

C#CCC(=O)OCC#N:

C-C: [C]#C + [CH2]C(=O)OCC#N, 118.1
C-C: C#C[CH2] + N#CCO[C]=O, 81.4
C-O: C#CC[C]=O + N#CC[O], 99.6
C-O: C#CCC([O])=O + [CH2]C#N, 76.3
C-C: C#CCC(=O)O[CH2] + [C]#N, 114.0
C-H: [C]#CCC(=O)OCC#N + [H], 134.0
C-H: C#C[CH]C(=O)OCC#N + [H], 85.5
C-H: C#CCC(=O)O[CH]C#N + [H], 90.6

C#CCC(=O)OCC(=O)OC:

C-C: [C]#C + [CH2]C(=O)OCC(=O)OC, 118.8
C-C: C#C[CH2] + COC(=O)CO[C]=O, 81.5
C-O: C#CC[C]=O + COC(=O)C[O], 101.7
C-O: C#CCC([O])=O + [CH2]C(=O)OC, 83.5
C-C: C#CCC(=O)O[CH2] + CO[C]=O, 91.3
C-O: C#CCC(=O)OC[C]=O + C[O], 100.8
C-O: C#CCC(=O)OCC([O])=O + [CH3], 90.2
C-H: [C]#CCC(=O)OCC(=O)OC + [H], 133.7
C-H: C#C[CH]C(=O)OCC(=O)OC + [H], 86.1
C-H: C#CCC(=O)O[CH]C(=O)OC + [H], 93.6
C-H: C#CCC(=O)OCC(=O)O[CH2] + [H], 100.9